Bonds broken and formed (computed, isolated molecules, 298.15 K, bond dissociation enthalpies in kJ/mol, machine-learned potential, ±2 kJ/mol)

CCCC(=O)NCSC + methane (C) -> CNCSC + CCCC=O; broken N-C in CCCC(=O)NCSC 405.7, C-H in methane (C) 438.0; formed N-C in CNCSC 344.0, C-H in CCCC=O 373.0; ΔH 843.7 - 717.0 = 126.7 kJ/mol